# Calculated isomers (gas phase, 298.15 K, ±0.9 kJ/mol)

## C9H12N2O

isomer: relative enthalpy (kJ/mol)
- CO/C(C)=N/Cc1ccncc1: 0.0
- CO/C(C)=N\Cc1ccncc1: 15.7

## C4H8N6O2

- NCN(O)c1n[nH]c(/C=N\O)n1: 0.0
- NCN(O)c1n[nH]c(/C=N/O)n1: 5.6